**Calculated heats of reaction (gas phase, 298.15 K, from a machine-learned potential, ±3 kJ/mol)**

{"reaction": "ClC1CSCC23CCCCCC2OCCC13 + Cl (hydrogen chloride) -> C1CCC2OCCC3CCSCC32CC1 + ClCl (chlorine)", "type": "reverse of the chlorination of a saturated carbon", "reaction_enthalpy_kj_per_mol": 130.3, "gibbs_energy_of_reaction_kj_per_mol": 126.6, "log10_k": -22.2}
{"reaction": "ClC12CCOC3CCCCCC31CSCC2 + Cl (hydrogen chloride) -> C1CCC2OCCC3CCSCC32CC1 + ClCl (chlorine)", "type": "reverse of the chlorination of a saturated carbon", "reaction_enthalpy_kj_per_mol": 128.0, "gibbs_energy_of_reaction_kj_per_mol": 122.7, "log10_k": -21.5}
{"reaction": "O=S1CCC2CCOC3CCCCCC23C1 + O (water) -> C1CCC2OCCC3CCSCC32CC1 + OO (hydrogen peroxide)", "type": "reverse of the oxidation of the sulfur atom with hydrogen peroxide", "reaction_enthalpy_kj_per_mol": 215.9, "gibbs_energy_of_reaction_kj_per_mol": 208.6, "log10_k": -36.5}
{"reaction": "COP(=O)(OCCl)OCC(=O)CS + Cl (hydrogen chloride) -> COP(=O)(OC)OCC(=O)CS + ClCl (chlorine)", "type": "reverse of the chlorination of a saturated carbon", "reaction_enthalpy_kj_per_mol": 117.1, "gibbs_energy_of_reaction_kj_per_mol": 113.0, "log10_k": -19.8}
{"reaction": "CN=C(CS)COP(=O)(OC)OC + O (water) -> COP(=O)(OC)OCC(=O)CS + CN (methylamine)", "type": "reverse of the imine formation with methylamine", "reaction_enthalpy_kj_per_mol": 7.8, "gibbs_energy_of_reaction_kj_per_mol": 2.2, "log10_k": -0.4}
{"reaction": "COP(=O)(OC)OCC(O)CS -> COP(=O)(OC)OCC(=O)CS + [H][H] (hydrogen)", "type": "reverse of the hydrogenation of the C=O bond", "reaction_enthalpy_kj_per_mol": 83.9, "gibbs_energy_of_reaction_kj_per_mol": 43.5, "log10_k": -7.6}
{"reaction": "COP(=O)(OC)OCC(O)(O)CS -> COP(=O)(OC)OCC(=O)CS + O (water)", "type": "reverse of the hydration of the carbonyl group", "reaction_enthalpy_kj_per_mol": 42.4, "gibbs_energy_of_reaction_kj_per_mol": -7.2, "log10_k": 1.3}
{"reaction": "CO (methanol) + COP(=O)(O)c1ncccc1S -> COP(=O)(OC)c1ncccc1S + O (water)", "type": "reverse of the hydrolysis of the phosphate", "reaction_enthalpy_kj_per_mol": -0.3, "gibbs_energy_of_reaction_kj_per_mol": 2.1, "log10_k": -0.4}
{"reaction": "COP(=O)(OC)c1nccc(Cl)c1S + Cl (hydrogen chloride) -> COP(=O)(OC)c1ncccc1S + ClCl (chlorine)", "type": "reverse of the chlorination of the aromatic ring", "reaction_enthalpy_kj_per_mol": 118.8, "gibbs_energy_of_reaction_kj_per_mol": 115.8, "log10_k": -20.3}
{"reaction": "COP(=O)(OCCl)c1ncccc1S + Cl (hydrogen chloride) -> COP(=O)(OC)c1ncccc1S + ClCl (chlorine)", "type": "reverse of the chlorination of a saturated carbon", "reaction_enthalpy_kj_per_mol": 121.1, "gibbs_energy_of_reaction_kj_per_mol": 115.4, "log10_k": -20.2}
{"reaction": "COP(=O)(OC)c1nc([N+](=O)[O-])ccc1S + O (water) -> COP(=O)(OC)c1ncccc1S + O[N+](=O)[O-] (nitric acid)", "type": "reverse of the nitration of the aromatic ring with nitric acid", "reaction_enthalpy_kj_per_mol": 123.4, "gibbs_energy_of_reaction_kj_per_mol": 117.1, "log10_k": -20.5}
{"reaction": "CC(C)N1CC(Cl)(C(F)(F)F)CC1=O + Cl (hydrogen chloride) -> CC(C)N1CC(C(F)(F)F)CC1=O + ClCl (chlorine)", "type": "reverse of the chlorination of a saturated carbon", "reaction_enthalpy_kj_per_mol": 109.0, "gibbs_energy_of_reaction_kj_per_mol": 104.8, "log10_k": -18.4}
{"reaction": "CC(CCl)N1CC(C(F)(F)F)CC1=O + Cl (hydrogen chloride) -> CC(C)N1CC(C(F)(F)F)CC1=O + ClCl (chlorine)", "type": "reverse of the chlorination of a saturated carbon", "reaction_enthalpy_kj_per_mol": 119.0, "gibbs_energy_of_reaction_kj_per_mol": 114.5, "log10_k": -20.1}
{"reaction": "CC1CC(=O)N(C(C)C)C1 + FC(F)F (fluoroform) -> CC(C)N1CC(C(F)(F)F)CC1=O + C (methane)", "type": "reverse of the exchange of groups with methane", "reaction_enthalpy_kj_per_mol": -34.1, "gibbs_energy_of_reaction_kj_per_mol": -26.6, "log10_k": 4.7}
{"reaction": "O=C(O)c1cc(CCl)[nH]n1 + Cl (hydrogen chloride) -> Cc1cc(C(=O)O)n[nH]1 + ClCl (chlorine)", "type": "reverse of the chlorination of a saturated carbon", "reaction_enthalpy_kj_per_mol": 105.4, "gibbs_energy_of_reaction_kj_per_mol": 101.2, "log10_k": -17.7}
{"reaction": "Cc1[nH]nc(C(=O)O)c1Cl + Cl (hydrogen chloride) -> Cc1cc(C(=O)O)n[nH]1 + ClCl (chlorine)", "type": "reverse of the chlorination of the aromatic ring", "reaction_enthalpy_kj_per_mol": 100.5, "gibbs_energy_of_reaction_kj_per_mol": 98.9, "log10_k": -17.3}
{"reaction": "COC(=O)c1cc(C)[nH]n1 + O (water) -> Cc1cc(C(=O)O)n[nH]1 + CO (methanol)", "type": "reverse of the esterification with methanol", "reaction_enthalpy_kj_per_mol": 15.9, "gibbs_energy_of_reaction_kj_per_mol": 11.8, "log10_k": -2.1}
{"reaction": "Cc1ccn[nH]1 + O=C=O (carbon dioxide) -> Cc1cc(C(=O)O)n[nH]1", "type": "reverse of the loss of carbon dioxide", "reaction_enthalpy_kj_per_mol": 17.8, "gibbs_energy_of_reaction_kj_per_mol": 62.6, "log10_k": -11.0}
{"reaction": "C=C(CN)CC(O)C(=O)OC -> C=C(C=CC(=O)OC)CN + O (water)", "type": "reverse of the addition of water to the C=C bond", "reaction_enthalpy_kj_per_mol": 20.7, "gibbs_energy_of_reaction_kj_per_mol": -25.7, "log10_k": 4.5}
{"reaction": "C=C(CN)CCC(=O)OC -> C=C(C=CC(=O)OC)CN + [H][H] (hydrogen)", "type": "reverse of the hydrogenation of the C=C bond", "reaction_enthalpy_kj_per_mol": 100.4, "gibbs_energy_of_reaction_kj_per_mol": 65.5, "log10_k": -11.5}
{"reaction": "C=C(CN)C1CC=CCC1C(=O)OC -> C=C(C=CC(=O)OC)CN + C=CC=C (1,3-butadiene)", "type": "reverse of the Diels-Alder reaction with 1,3-butadiene", "reaction_enthalpy_kj_per_mol": 144.3, "gibbs_energy_of_reaction_kj_per_mol": 82.8, "log10_k": -14.5}
{"reaction": "COC(=O)C=CC(CN)CBr -> C=C(C=CC(=O)OC)CN + Br (hydrogen bromide)", "type": "reverse of the addition of hydrogen bromide to the C=C bond", "reaction_enthalpy_kj_per_mol": 50.5, "gibbs_energy_of_reaction_kj_per_mol": 7.4, "log10_k": -1.3}
{"reaction": "CN(C)C1CCCC(C(=O)O)O1 + CO (methanol) -> COC(=O)C1CCCC(N(C)C)O1 + O (water)", "type": "reverse of the hydrolysis of the C(=O)-O bond", "reaction_enthalpy_kj_per_mol": -12.7, "gibbs_energy_of_reaction_kj_per_mol": -7.1, "log10_k": 1.2}
{"reaction": "CC1CCCC(N(C)C)O1 + COC=O (methyl formate) -> COC(=O)C1CCCC(N(C)C)O1 + C (methane)", "type": "reverse of the exchange of groups with methane", "reaction_enthalpy_kj_per_mol": -18.8, "gibbs_energy_of_reaction_kj_per_mol": -9.6, "log10_k": 1.7}
{"reaction": "COC(=O)C1CCC(Cl)C(N(C)C)O1 + Cl (hydrogen chloride) -> COC(=O)C1CCCC(N(C)C)O1 + ClCl (chlorine)", "type": "reverse of the chlorination of a saturated carbon", "reaction_enthalpy_kj_per_mol": 124.2, "gibbs_energy_of_reaction_kj_per_mol": 123.1, "log10_k": -21.6}
{"reaction": "CC(=N)N + Cc1ccncc1 -> N=C(N)Cc1ccncc1 + C (methane)", "type": "reverse of the exchange of groups with methane", "reaction_enthalpy_kj_per_mol": -7.3, "gibbs_energy_of_reaction_kj_per_mol": 5.1, "log10_k": -0.9}
{"reaction": "N=C(N)Cc1ccncc1[N+](=O)[O-] + O (water) -> N=C(N)Cc1ccncc1 + O[N+](=O)[O-] (nitric acid)", "type": "reverse of the nitration of the aromatic ring with nitric acid", "reaction_enthalpy_kj_per_mol": 116.5, "gibbs_energy_of_reaction_kj_per_mol": 108.1, "log10_k": -18.9}
{"reaction": "N=C(N)Cc1ccnc(Cl)c1 + Cl (hydrogen chloride) -> N=C(N)Cc1ccncc1 + ClCl (chlorine)", "type": "reverse of the chlorination of the aromatic ring", "reaction_enthalpy_kj_per_mol": 128.3, "gibbs_energy_of_reaction_kj_per_mol": 125.6, "log10_k": -22.0}
{"reaction": "N=C(N)Cc1ccnc([N+](=O)[O-])c1 + O (water) -> N=C(N)Cc1ccncc1 + O[N+](=O)[O-] (nitric acid)", "type": "reverse of the nitration of the aromatic ring with nitric acid", "reaction_enthalpy_kj_per_mol": 118.5, "gibbs_energy_of_reaction_kj_per_mol": 112.5, "log10_k": -19.7}
{"reaction": "CC(=O)CC=CC(CN(C)C)=NO + O (water) -> CC(=O)CC=CC(=O)CN(C)C + NO (hydroxylamine)", "type": "reverse of the oxime formation", "reaction_enthalpy_kj_per_mol": 48.8, "gibbs_energy_of_reaction_kj_per_mol": 39.7, "log10_k": -7.0}
{"reaction": "CC(CC=CC(=O)CN(C)C)=NO + O (water) -> CC(=O)CC=CC(=O)CN(C)C + NO (hydroxylamine)", "type": "reverse of the oxime formation", "reaction_enthalpy_kj_per_mol": 46.1, "gibbs_energy_of_reaction_kj_per_mol": 37.1, "log10_k": -6.5}
{"reaction": "CC(=O)CC(Br)C(Br)C(=O)CN(C)C -> CC(=O)CC=CC(=O)CN(C)C + BrBr (bromine)", "type": "reverse of the addition of bromine to the C=C bond", "reaction_enthalpy_kj_per_mol": 106.9, "gibbs_energy_of_reaction_kj_per_mol": 53.8, "log10_k": -9.4}
{"reaction": "CC(=O)CC=CC(O)CN(C)C -> CC(=O)CC=CC(=O)CN(C)C + [H][H] (hydrogen)", "type": "reverse of the hydrogenation of the C=O bond", "reaction_enthalpy_kj_per_mol": 63.3, "gibbs_energy_of_reaction_kj_per_mol": 25.7, "log10_k": -4.5}
{"reaction": "C=C(C)CC(Cl)N(C)Cc1ccc(N)cc1 -> C=C(C)C=CN(C)Cc1ccc(N)cc1 + Cl (hydrogen chloride)", "type": "reverse of the addition of hydrogen chloride to the C=C bond", "reaction_enthalpy_kj_per_mol": 50.6, "gibbs_energy_of_reaction_kj_per_mol": 6.1, "log10_k": -1.1}
{"reaction": "CN(C=CC1(C)CC=CCC1)Cc1ccc(N)cc1 -> C=C(C)C=CN(C)Cc1ccc(N)cc1 + C=CC=C (1,3-butadiene)", "type": "reverse of the Diels-Alder reaction with 1,3-butadiene", "reaction_enthalpy_kj_per_mol": 138.7, "gibbs_energy_of_reaction_kj_per_mol": 74.6, "log10_k": -13.1}
{"reaction": "CN(C=CC(C)(Br)CBr)Cc1ccc(N)cc1 -> C=C(C)C=CN(C)Cc1ccc(N)cc1 + BrBr (bromine)", "type": "reverse of the addition of bromine to the C=C bond", "reaction_enthalpy_kj_per_mol": 110.6, "gibbs_energy_of_reaction_kj_per_mol": 59.3, "log10_k": -10.4}
{"reaction": "C=C(C)CCN(C)Cc1ccc(N)cc1 -> C=C(C)C=CN(C)Cc1ccc(N)cc1 + [H][H] (hydrogen)", "type": "reverse of the hydrogenation of the C=C bond", "reaction_enthalpy_kj_per_mol": 83.0, "gibbs_energy_of_reaction_kj_per_mol": 46.6, "log10_k": -8.2}
{"reaction": "OCCCc1ccccc1 + O[N+](=O)[O-] (nitric acid) -> O=[N+]([O-])OCCCc1ccccc1 + O (water)", "type": "reverse of the hydrolysis of the nitrate", "reaction_enthalpy_kj_per_mol": -29.4, "gibbs_energy_of_reaction_kj_per_mol": -21.4, "log10_k": 3.8}
{"reaction": "O=[N+]([O-])OCCCc1ccccc1Cl + Cl (hydrogen chloride) -> O=[N+]([O-])OCCCc1ccccc1 + ClCl (chlorine)", "type": "reverse of the chlorination of the aromatic ring", "reaction_enthalpy_kj_per_mol": 126.3, "gibbs_energy_of_reaction_kj_per_mol": 122.6, "log10_k": -21.5}
{"reaction": "CCO[N+](=O)[O-] (ethyl nitrate) + CCc1ccccc1 (ethylbenzene) -> O=[N+]([O-])OCCCc1ccccc1 + C (methane)", "type": "reverse of the exchange of groups with methane", "reaction_enthalpy_kj_per_mol": -14.6, "gibbs_energy_of_reaction_kj_per_mol": -1.6, "log10_k": 0.3}
{"reaction": "O=[N+]([O-])OCCC(Cl)c1ccccc1 + Cl (hydrogen chloride) -> O=[N+]([O-])OCCCc1ccccc1 + ClCl (chlorine)", "type": "reverse of the chlorination of a saturated carbon", "reaction_enthalpy_kj_per_mol": 122.6, "gibbs_energy_of_reaction_kj_per_mol": 120.1, "log10_k": -21.0}